Enthalpies of homolysis, computed (isolated molecules, 298.15 K, machine-learned potential, ±0.02 eV)

**Cc1ccc(C(=C=O)CCF)cc1**

bond	radicals formed	enthalpy of homolysis (eV)
C-F	[CH2]CC(=C=O)c1ccc(C)cc1 + [F]	4.891
C-H	Cc1[c]cc(C(=C=O)CCF)cc1 + [H]	4.877
C-H	Cc1c[c]c(C(=C=O)CCF)cc1 + [H]	4.861
C-C	Cc1cc[c]cc1 + O=C=[C]CCF	4.579
C-C	[CH3] + O=C=C(CCF)c1cc[c]cc1	4.503
C-H	Cc1ccc(C(=C=O)C[CH]F)cc1 + [H]	4.333
C-H	Cc1ccc(C(=C=O)[CH]CF)cc1 + [H]	3.872
C-H	[CH2]c1ccc(C(=C=O)CCF)cc1 + [H]	3.833
C-C	Cc1ccc([C]=C=O)cc1 + [CH2]CF	3.625
C-C	[CH2]C(=C=O)c1ccc(C)cc1 + [CH2]F	3.513

**CC#CCCCOc1ccccc1**

bond	radicals formed	enthalpy of homolysis (eV)
C-C	[CH3] + [C]#CCCCOc1ccccc1	5.426
C-C	[C]#CC + [CH2]CCOc1ccccc1	5.418
C-H	CC#CCCCOc1cc[c]cc1 + [H]	4.927
C-H	CC#CCCCOc1[c]cccc1 + [H]	4.881
C-H	CC#CCCCOc1c[c]ccc1 + [H]	4.870
C-O	CC#CCCC[O] + [c]1ccccc1	4.421
C-H	CC#CC[CH]COc1ccccc1 + [H]	4.408
C-H	CC#CCC[CH]Oc1ccccc1 + [H]	4.193
C-H	[CH2]C#CCCCOc1ccccc1 + [H]	3.936
C-C	[CH2]CC#CC + [CH2]Oc1ccccc1	3.886
C-H	CC#C[CH]CCOc1ccccc1 + [H]	3.883
C-C	[CH2]C#CC + [CH2]COc1ccccc1	3.458
C-O	[CH2]CCC#CC + [O]c1ccccc1	2.953

**COC(=O)COC(=O)C=CC(=O)O**

bond	radicals formed	enthalpy of homolysis (eV)
C-H	COC(=O)COC(=O)[C]=CC(=O)O + [H]	4.919
C-H	COC(=O)COC(=O)C=[C]C(=O)O + [H]	4.914
O-H	COC(=O)COC(=O)C=CC([O])=O + [H]	4.787
C-O	COC(=O)COC(=O)C=C[C]=O + [OH]	4.746
C-C	COC(=O)CO[C]=O + [CH]=CC(=O)O	4.607
C-C	[CH]=CC(=O)OCC(=O)OC + O=[C]O	4.520
C-O	C[O] + O=[C]COC(=O)C=CC(=O)O	4.364
C-H	[CH2]OC(=O)COC(=O)C=CC(=O)O + [H]	4.351
C-H	COC(=O)[CH]OC(=O)C=CC(=O)O + [H]	4.071
C-O	COC(=O)C[O] + O=[C]C=CC(=O)O	3.951
C-C	CO[C]=O + [CH2]OC(=O)C=CC(=O)O	3.920
C-O	[CH3] + [O]C(=O)COC(=O)C=CC(=O)O	3.909
C-O	[CH2]C(=O)OC + [O]C(=O)C=CC(=O)O	3.661

**Oc1cc(C(F)(F)F)ccn1**

bond	radicals formed	enthalpy of homolysis (eV)
C-F	Oc1cc([C](F)F)ccn1 + [F]	5.133
C-H	Oc1[c]c(C(F)(F)F)ccn1 + [H]	5.048
C-H	Oc1cc(C(F)(F)F)[c]cn1 + [H]	5.039
C-O	[OH] + FC(F)(F)c1c[c]ncc1	5.012
C-H	Oc1cc(C(F)(F)F)c[c]n1 + [H]	4.737
C-C	Oc1c[c]ccn1 + F[C](F)F	4.711
O-H	[O]c1cc(C(F)(F)F)ccn1 + [H]	4.276

**C=CC=CC=CCc1ccccc1**

bond	radicals formed	enthalpy of homolysis (eV)
C-C	[CH]=CC=C + [CH]=CCc1ccccc1	5.153
C-C	[CH]=C + [CH]=CC=CCc1ccccc1	5.110
C-H	C=CC=CC=CCc1cc[c]cc1 + [H]	4.893
C-H	C=CC=CC=CCc1[c]cccc1 + [H]	4.888
C-H	C=CC=CC=CCc1c[c]ccc1 + [H]	4.879
C-H	[CH]=CC=CC=CCc1ccccc1 + [H]	4.850
C-H	C=CC=CC=[C]Cc1ccccc1 + [H]	4.721
C-H	C=C[C]=CC=CCc1ccccc1 + [H]	4.504
C-H	C=CC=[C]C=CCc1ccccc1 + [H]	4.476
C-H	C=[C]C=CC=CCc1ccccc1 + [H]	4.218
C-H	C=CC=C[C]=CCc1ccccc1 + [H]	4.217
C-C	[CH]=CC=CC=C + [CH2]c1ccccc1	3.904
C-C	[CH2]C=CC=CC=C + [c]1ccccc1	3.478
C-H	C=CC=CC=C[CH]c1ccccc1 + [H]	3.264

**CC(=O)OCC(=O)CC(F)(F)F**

bond	radicals formed	enthalpy of homolysis (eV)
C-F	CC(=O)OCC(=O)C[C](F)F + [F]	5.482
C-O	C[C]=O + [O]CC(=O)CC(F)(F)F	4.350
C-H	[CH2]C(=O)OCC(=O)CC(F)(F)F + [H]	4.286
C-H	CC(=O)OCC(=O)[CH]C(F)(F)F + [H]	4.278
C-C	[CH3] + O=[C]OCC(=O)CC(F)(F)F	4.203
C-C	[CH2]C(=O)COC(C)=O + F[C](F)F	3.997
C-H	CC(=O)O[CH]C(=O)CC(F)(F)F + [H]	3.906
C-C	CC(=O)OC[C]=O + [CH2]C(F)(F)F	3.651
C-C	[CH2]OC(C)=O + O=[C]CC(F)(F)F	3.579
C-O	CC([O])=O + [CH2]C(=O)CC(F)(F)F	3.512